Calculated effects of one substituent (gas phase, 298.15 K, ±0.6 kcal/mol)

Bond dissociation enthalpy

substituent: molecule | product | bond dissociation enthalpy (kcal/mol)
trifluoromethyl: CP(C)CNC(=O)C(N)C(F)(F)F | CP(C)C[NH] + NC([C]=O)C(F)(F)F | 98.3
aminomethyl: CP(C)CNC(=O)C(N)CN | CP(C)C[NH] + NCC(N)[C]=O | 98.9
4-chlorophenyl: CP(C)CNC(=O)C(N)c1ccc(Cl)cc1 | CP(C)C[NH] + NC([C]=O)c1ccc(Cl)cc1 | 99.8
methoxymethyl: COCC(N)C(=O)NCP(C)C | COCC(N)[C]=O + CP(C)C[NH] | 98.3
4-methylphenyl: Cc1ccc(C(N)C(=O)NCP(C)C)cc1 | Cc1ccc(C(N)[C]=O)cc1 + CP(C)C[NH] | 97.9
H: CP(C)CNC(=O)CN | CP(C)C[NH] + NC[C]=O | 96.3

methyl: CCC(=O)c1cccc(NC(C)=O)c1 | CCC(=O)c1c[c]cc(NC(C)=O)c1 + [H] | 112.8
nitro: CC(=O)Nc1cccc(C(=O)C[N+](=O)[O-])c1 | CC(=O)Nc1c[c]cc(C(=O)C[N+](=O)[O-])c1 + [H] | 113.2
amino: CC(=O)Nc1cccc(C(=O)CN)c1 | CC(=O)Nc1c[c]cc(C(=O)CN)c1 + [H] | 112.8
bromo: CC(=O)Nc1cccc(C(=O)CBr)c1 | CC(=O)Nc1c[c]cc(C(=O)CBr)c1 + [H] | 113.0
hydroxymethyl: CC(=O)Nc1cccc(C(=O)CCO)c1 | CC(=O)Nc1c[c]cc(C(=O)CCO)c1 + [H] | 112.9
methylthio: CSCC(=O)c1cccc(NC(C)=O)c1 | CSCC(=O)c1c[c]cc(NC(C)=O)c1 + [H] | 112.9
aminomethyl: CC(=O)Nc1cccc(C(=O)CCN)c1 | CC(=O)Nc1c[c]cc(C(=O)CCN)c1 + [H] | 112.8
acetoxy: CC(=O)Nc1cccc(C(=O)COC(C)=O)c1 | CC(=O)Nc1c[c]cc(C(=O)COC(C)=O)c1 + [H] | 112.9
acetamido: CC(=O)NCC(=O)c1cccc(NC(C)=O)c1 | CC(=O)NCC(=O)c1c[c]cc(NC(C)=O)c1 + [H] | 113.0
cyclopropyl: CC(=O)Nc1cccc(C(=O)CC2CC2)c1 | CC(=O)Nc1c[c]cc(C(=O)CC2CC2)c1 + [H] | 112.7
carboxy: CC(=O)Nc1cccc(C(=O)CC(=O)O)c1 | CC(=O)Nc1c[c]cc(C(=O)CC(=O)O)c1 + [H] | 113.2
trifluoromethyl: CC(=O)Nc1cccc(C(=O)CC(F)(F)F)c1 | CC(=O)Nc1c[c]cc(C(=O)CC(F)(F)F)c1 + [H] | 113.0
dimethylamino: CC(=O)Nc1cccc(C(=O)CN(C)C)c1 | CC(=O)Nc1c[c]cc(C(=O)CN(C)C)c1 + [H] | 112.6
isopropyl: CC(=O)Nc1cccc(C(=O)CC(C)C)c1 | CC(=O)Nc1c[c]cc(C(=O)CC(C)C)c1 + [H] | 112.7
ethyl: CCCC(=O)c1cccc(NC(C)=O)c1 | CCCC(=O)c1c[c]cc(NC(C)=O)c1 + [H] | 112.8
chloro: CC(=O)Nc1cccc(C(=O)CCl)c1 | CC(=O)Nc1c[c]cc(C(=O)CCl)c1 + [H] | 113.0
cyano: CC(=O)Nc1cccc(C(=O)CC#N)c1 | CC(=O)Nc1c[c]cc(C(=O)CC#N)c1 + [H] | 113.1
methylsulfonyl: CC(=O)Nc1cccc(C(=O)CS(C)(=O)=O)c1 | CC(=O)Nc1c[c]cc(C(=O)CS(C)(=O)=O)c1 + [H] | 112.9
acetyl: CC(=O)CC(=O)c1cccc(NC(C)=O)c1 | CC(=O)CC(=O)c1c[c]cc(NC(C)=O)c1 + [H] | 112.7
fluoro: CC(=O)Nc1cccc(C(=O)CF)c1 | CC(=O)Nc1c[c]cc(C(=O)CF)c1 + [H] | 113.0

Deprotonation enthalpy

substituent: molecule | product | deprotonation enthalpy (kcal/mol)
acetamido: CC(=O)Nc1ccc2c(C(C)(C)C)c[nH]c2c1 | CC(=O)Nc1ccc2c(C(C)(C)C)c[n-]c2c1 | 343.2
formyl: CC(C)(C)c1c[nH]c2cc(C=O)ccc12 | CC(C)(C)c1c[n-]c2cc(C=O)ccc12 | 338.4
methylthio: CSc1ccc2c(C(C)(C)C)c[nH]c2c1 | CSc1ccc2c(C(C)(C)C)c[n-]c2c1 | 344.4
cyano: CC(C)(C)c1c[nH]c2cc(C#N)ccc12 | CC(C)(C)c1c[n-]c2cc(C#N)ccc12 | 336.4
chloro: CC(C)(C)c1c[nH]c2cc(Cl)ccc12 | CC(C)(C)c1c[n-]c2cc(Cl)ccc12 | 343.4
carboxy: CC(C)(C)c1c[nH]c2cc(C(=O)O)ccc12 | CC(C)(C)c1c[n-]c2cc(C(=O)O)ccc12 | 340.6
methoxycarbonyl: COC(=O)c1ccc2c(C(C)(C)C)c[nH]c2c1 | COC(=O)c1ccc2c(C(C)(C)C)c[n-]c2c1 | 341.9
aminomethyl: CC(C)(C)c1c[nH]c2cc(CN)ccc12 | CC(C)(C)c1c[n-]c2cc(CN)ccc12 | 346.8
tert-butyl: CC(C)(C)c1ccc2c(C(C)(C)C)c[nH]c2c1 | CC(C)(C)c1ccc2c(C(C)(C)C)c[n-]c2c1 | 348.9
cyclopropyl: CC(C)(C)c1c[nH]c2cc(C3CC3)ccc12 | CC(C)(C)c1c[n-]c2cc(C3CC3)ccc12 | 349.2
mercapto: CC(C)(C)c1c[nH]c2cc(S)ccc12 | CC(C)(C)c1c[n-]c2cc(S)ccc12 | 344.1
bromo: CC(C)(C)c1c[nH]c2cc(Br)ccc12 | CC(C)(C)c1c[n-]c2cc(Br)ccc12 | 342.7
carbamoyl: CC(C)(C)c1c[nH]c2cc(C(N)=O)ccc12 | CC(C)(C)c1c[n-]c2cc(C(N)=O)ccc12 | 341.7
fluoro: CC(C)(C)c1c[nH]c2cc(F)ccc12 | CC(C)(C)c1c[n-]c2cc(F)ccc12 | 345.6
trifluoromethyl: CC(C)(C)c1c[nH]c2cc(C(F)(F)F)ccc12 | CC(C)(C)c1c[n-]c2cc(C(F)(F)F)ccc12 | 340.0
amino: CC(C)(C)c1c[nH]c2cc(N)ccc12 | CC(C)(C)c1c[n-]c2cc(N)ccc12 | 351.2
dimethylamino: CN(C)c1ccc2c(C(C)(C)C)c[nH]c2c1 | CN(C)c1ccc2c(C(C)(C)C)c[n-]c2c1 | 349.5
nitro: CC(C)(C)c1c[nH]c2cc([N+](=O)[O-])ccc12 | CC(C)(C)c1c[n-]c2cc([N+](=O)[O-])ccc12 | 334.7
H: CC(C)(C)c1c[nH]c2ccccc12 | CC(C)(C)c1c[n-]c2ccccc12 | 349.1
hydroxy: CC(C)(C)c1c[nH]c2cc(O)ccc12 | CC(C)(C)c1c[n-]c2cc(O)ccc12 | 348.8